**Computed geometry and vibrations (isolated molecules, Å, at the energy minimum)**

**C=Cc1ccc(C(=O)OC)cc1, C10H10O2**

Harmonic vibrations (cm^-1): 25, 55, 86, 131, 151, 170, 230, 284, 320, 339, 411, 454, 458, 521, 615, 641, 645, 724, 785, 798, 847, 855, 877, 930, 984, 1000, 1006, 1018, 1037, 1051, 1130, 1147, 1186, 1200, 1225, 1231, 1318, 1322, 1340, 1347, 1437, 1466, 1480, 1496, 1509, 1549, 1614, 1658, 1681, 1777, 3066, 3148, 3154, 3163, 3179, 3181, 3194, 3213, 3220, 3250
Zero-point energy: 463 kJ/mol
Entropy at 298.15 K (vibrations below 60 cm^-1 counted as 60): 439.7 J/(mol K)
Rotational constants (GHz): 3.345, 0.437, 0.388

22
C=Cc1ccc(C(=O)OC)cc1
C 0.7819 0.2674 -0.1285
C 0.6709 -0.7698 0.7995
H -2.6286 -2.7284 2.3266
C -3.3718 -2.2814 1.6819
H -4.3925 -2.6091 1.8084
H 4.0349 1.5493 -2.0669
H 3.2249 3.1138 -2.3614
C -0.3615 0.7589 -0.7523
H -0.6328 -2.1152 1.8158
H 1.5697 -1.1426 1.2689
C 3.4051 2.3253 -1.6401
O 3.1527 0.3885 0.0849
C -1.6008 0.2124 -0.4472
H -2.4885 0.5926 -0.9354
H -0.2777 1.5591 -1.4717
C -1.7271 -0.8231 0.4822
H -3.8621 -0.9460 0.1589
C -0.5675 -1.3076 1.1008
O 2.1147 1.7960 -1.3202
C -3.0640 -1.3596 0.7647
C 2.1365 0.7990 -0.4207
H 3.8836 2.7206 -0.7482

**CCn1nc(C(F)F)nc1C#N, C6H6F2N4**

Harmonic vibrations (cm^-1): 31, 36, 85, 118, 133, 175, 190, 237, 314, 378, 406, 424, 518, 555, 574, 618, 714, 726, 782, 806, 856, 994, 1038, 1099, 1119, 1120, 1158, 1206, 1286, 1359, 1368, 1386, 1398, 1407, 1425, 1483, 1500, 1502, 1515, 1525, 1557, 2300, 3055, 3087, 3120, 3131, 3143, 3153
Zero-point energy: 336 kJ/mol
Entropy at 298.15 K (vibrations below 60 cm^-1 counted as 60): 441.8 J/(mol K)
Rotational constants (GHz): 1.577, 0.579, 0.473

18
CCn1nc(C(F)F)nc1C#N
C 0.1884 -0.2590 1.8078
C 0.4879 0.5006 -1.5811
C 0.0874 -1.2404 -0.5324
N 0.2112 -0.8073 -1.7746
C -1.1256 0.3328 2.2803
F 1.7187 1.0543 -3.4867
H -1.1557 0.3318 3.3678
H 1.0386 0.3043 2.1833
C -0.2142 -2.5719 -0.1212
N -0.4611 -3.6305 0.2753
F -0.3939 1.5901 -3.4469
H -1.9663 -0.2517 1.9115
C 0.7182 1.4795 -2.6830
N 0.5406 0.8893 -0.3145
H -1.2271 1.3571 1.9296
H 0.2942 -1.2966 2.1180
N 0.2857 -0.2430 0.3550
H 0.9729 2.4608 -2.2881

**C=CC/C=C(/C)OC(F)(F)F, C7H9F3O**

Harmonic vibrations (cm^-1): 17, 42, 66, 94, 146, 175, 207, 242, 332, 368, 402, 424, 475, 519, 550, 580, 632, 674, 716, 802, 873, 895, 937, 944, 999, 1016, 1026, 1074, 1100, 1142, 1202, 1203, 1253, 1281, 1298, 1314, 1324, 1366, 1429, 1457, 1486, 1488, 1502, 1691, 1754, 3044, 3051, 3103, 3120, 3142, 3149, 3154, 3180, 3237
Zero-point energy: 399 kJ/mol
Entropy at 298.15 K (vibrations below 60 cm^-1 counted as 60): 446.6 J/(mol K)
Rotational constants (GHz): 1.926, 0.594, 0.514

20
C=CC/C=C(/C)OC(F)(F)F
C 0.7364 0.7872 -0.4422
O 1.7160 0.1605 0.3507
F 2.8955 1.7926 1.3144
C -0.2787 0.0351 -0.8582
H -0.9868 0.5064 -1.5277
H -3.7927 -2.3069 0.3859
C 2.0744 0.7539 1.5002
C -1.8384 -1.5297 0.2592
F 1.0258 1.2057 2.1908
H 0.2295 2.5281 -1.5264
H -2.8282 -2.7790 -1.1179
F 2.7144 -0.1362 2.2383
H 0.2829 -1.7511 0.1468
H 1.9724 2.3002 -1.2967
H 0.9747 2.8669 0.0377
H -0.5658 -2.0106 -1.3736
C 0.9947 2.2042 -0.8264
H -1.9147 -0.9960 1.2003
C -0.5359 -1.3910 -0.4750
C -2.8754 -2.2402 -0.1803

**C=CC/C=C(\C)OC(F)(F)F, C7H9F3O**

Harmonic vibrations (cm^-1): 17, 39, 70, 114, 129, 145, 178, 311, 326, 354, 366, 428, 489, 516, 550, 601, 624, 632, 718, 806, 868, 903, 931, 942, 972, 1024, 1050, 1062, 1071, 1145, 1188, 1210, 1245, 1271, 1304, 1326, 1354, 1400, 1445, 1451, 1482, 1486, 1504, 1692, 1747, 3034, 3054, 3077, 3117, 3146, 3157, 3172, 3211, 3242
Zero-point energy: 399 kJ/mol
Entropy at 298.15 K (vibrations below 60 cm^-1 counted as 60): 446.8 J/(mol K)
Rotational constants (GHz): 1.880, 0.630, 0.566

20
C=CC/C=C(\C)OC(F)(F)F
C 1.8342 1.1092 -1.8518
C -0.2714 -1.3845 1.0267
H 0.3060 -2.3023 1.1646
C 0.4494 -0.5117 0.0463
C -1.6648 -1.7639 0.6023
H -0.3158 -0.9215 2.0133
F 2.7570 0.1711 -1.6356
H -2.1526 -2.5114 1.2181
H -0.3855 1.1165 2.0494
C 0.6426 0.7961 0.2019
C 0.2030 1.6683 1.3251
H -3.3200 -1.5828 -0.6783
F 0.9074 0.5778 -2.6520
C -2.3176 -1.2576 -0.4420
F 2.4094 2.1078 -2.4996
H -1.8686 -0.5104 -1.0822
H -0.4017 2.4864 0.9358
H 0.8023 -1.0028 -0.8482
O 1.3191 1.6109 -0.7177
H 1.0677 2.1048 1.8240

**C=CC[C@@H]1C[C@@H]1COC, C8H14O**

Harmonic vibrations (cm^-1): 58, 64, 93, 103, 154, 210, 245, 277, 336, 398, 443, 447, 539, 645, 794, 823, 857, 913, 932, 943, 970, 1006, 1033, 1043, 1046, 1067, 1114, 1139, 1160, 1181, 1183, 1201, 1231, 1245, 1270, 1283, 1307, 1325, 1377, 1424, 1453, 1459, 1481, 1487, 1500, 1511, 1514, 1530, 1693, 2977, 2992, 3009, 3032, 3046, 3071, 3135, 3137, 3139, 3155, 3161, 3172, 3229, 3229
Zero-point energy: 538 kJ/mol
Entropy at 298.15 K (vibrations below 60 cm^-1 counted as 60): 421.1 J/(mol K)
Rotational constants (GHz): 1.821, 1.196, 0.782

23
C=CC[C@@H]1C[C@@H]1COC
C -2.7671 0.5975 1.7999
H -0.9216 -1.3764 0.1050
H -0.1392 -1.4785 -2.2819
H -2.7879 1.2071 2.6920
C 2.6670 -0.0151 1.5156
H 2.3379 -0.9974 1.8701
H 2.4940 -0.3565 -1.0223
H 0.8878 1.3977 -1.7867
C -0.2511 -0.4058 -2.3691
H -1.5023 1.1774 -1.4946
H -0.4037 -0.0466 -3.3748
C -1.6255 0.3338 1.1654
C -0.9343 0.2953 -1.2291
O 1.7156 0.5582 0.6503
C 1.5326 -0.2318 -0.5076
C -1.5299 -0.4886 -0.0838
H -2.5231 -0.8453 -0.3654
H 2.7798 0.6516 2.3654
H -0.6904 0.7408 1.5342
H 1.1854 -1.2335 -0.2261
H -3.7118 0.2086 1.4410
H 3.6349 -0.1311 1.0181
C 0.5531 0.4387 -1.4156